Computed positions (Å), a relaxed molecule. Atoms in the order of the SMILES, hydrogens last

C/N=C(\Br)CC(C)C

20
C/N=C(\Br)CC(C)C
C -2.267 0.368 2.505
N -1.778 -0.075 1.216
C -1.037 0.627 0.501
Br -0.449 2.425 1.044
C -0.493 0.227 -0.833
C 1.029 0.055 -0.858
C 1.478 -1.000 0.144
C 1.469 -0.310 -2.270
H -1.450 0.732 3.129
H -2.762 -0.462 2.999
H -2.981 1.181 2.373
H -0.974 -0.717 -1.092
H -0.788 0.980 -1.566
H 1.481 1.012 -0.590
H 1.214 -0.725 1.164
H 2.559 -1.135 0.099
H 1.008 -1.960 -0.077
H 1.027 -1.260 -2.577
H 1.165 0.451 -2.989
H 2.552 -0.414 -2.322

Angles: C1–N2–C3 123°, N2–C3–Br4 122°, N2–C3–C5 125°, Br4–C3–C5 112°, C3–C5–C6 114°, C5–C6–C7 111°, C5–C6–C8 109°, C7–C6–C8 111°